**Enthalpies of isomers, computed (isolated molecules, 298.15 K)**

C14H18ClN (±0.7 kcal/mol)

isomer: enthalpy above the lowest of these (kcal/mol)
C=C[C@H](CN)C[C@@H](C=C)c1ccc(Cl)cc1: 21.5
C=C[C@H](CCl)C[C@@H](C=C)c1ccc(N)cc1: 15.8
Cl[C@H]1CCC[C@H](/C=N/c2ccccc2)CC1: 0.0
C=C[C@H](N/C=C/C(C)C)c1ccc(Cl)cc1: 19.8

C17H19F3N2O2 (±1 kcal/mol)

O=C[C@]12CNN[C@H]1CCC[C@@H]2C(=O)Cc1cccc(C(F)(F)F)c1: 37.5
NC[C@]1(C#Cc2ccc(C(N)=O)cc2)CCC[C@H](OC(F)(F)F)C1: 23.3
NC(=O)[C@]12CCCCC[C@@]1(C(F)(F)F)[C@@H]2C(=O)Nc1ccccc1: 0.0

C15H25N3O3S (±0.3 kcal/mol)

CO[C@H]1CCC[C@]2(C)C[C@H](C#N)S[C@](N(C)C)([N+](=O)[O-])[C@H]2C1: 0.0
CO[C@H]1CCC[C@]2(C)C[C@H](C#N)S[C@@](N(C)C)([N+](=O)[O-])[C@@H]2C1: 0.4
CO[C@H]1CCC[C@]2(C)C[C@H](C#N)S[C@](N(C)C)([N+](=O)[O-])[C@@H]2C1: 0.9
CO[C@H]1CCC[C@]2(C)C[C@H](C#N)S[C@@](N(C)C)([N+](=O)[O-])[C@H]2C1: 1.1

C14H24N6S (±0.9 kcal/mol)

CCN1CSC[C@H]2CCC[C@@]21NC[C@H]1CNc2[nH]nnc21: 0.0
CSc1nnnc2c1NC[C@H](N(C)[C@@H]1CCCNCC1)C2: 6.5

C9H15N (±0.2 kcal/mol)

C#C[C@H]1CC[C@H](N(C)C)C1: 0.7
C#C[C@H]1CC[C@@H](N(C)C)C1: 0.0

C7H13ClO (±0.19 kcal/mol)

CC[C@H]1CC[C@](O)(Cl)C1: 0.0
CC[C@H]1CC[C@@](O)(Cl)C1: 0.3